Computed heats of reaction (gas phase, 298.15 K, ±0.5 to 1 kcal/mol):

reaction	heat of reaction (kcal/mol)	Gibbs energy of reaction (kcal/mol)
COC(=O)c1ccnc(Cc2ccccc2)c1 + O[N+](=O)[O-] (nitric acid) → COC(=O)c1ccnc(Cc2cccc([N+](=O)[O-])c2)c1 + O (water)	-31.1	-29.2
COC(=O)c1ccnc(Cc2ccccc2)c1 + C (methane) → COC(=O)c1ccnc(C)c1 + Cc1ccccc1 (toluene)	2.5	-1.5
C#Cc1nc2ccc(-c3ccccc3)cc2[nH]1 + [H][H] (hydrogen) → C=Cc1nc2ccc(-c3ccccc3)cc2[nH]1	-44.9	-36.2
C#Cc1nc2ccc(-c3ccccc3)cc2[nH]1 + ClCl (chlorine) → C#Cc1nc2c(Cl)cc(-c3ccccc3)cc2[nH]1 + Cl (hydrogen chloride)	-28.0	-27.5
CN(C)C1CCC(B(O)O)CCNC1 + ClCl (chlorine) → CN(C)C1CCC(B(O)O)C(Cl)CNC1 + Cl (hydrogen chloride)	-33.5	-32.8
CN(C)C1CCC(B(O)O)CCNC1 + ClCl (chlorine) → CN(C)C1CCC(Cl)(B(O)O)CCNC1 + Cl (hydrogen chloride)	-33.3	-32.1
CC(C)CC(O)=CCl + [H][H] (hydrogen) → CC(C)CC(O)CCl	-23.6	-14.8
CC(C)CC(O)=CCl + Br (hydrogen bromide) → CC(C)CC(O)C(Cl)Br	-7.2	3.9